A distorted molecule: calculated positions (bohr), relaxed positions (bohr), forces (hartree/bohr, ±0.00018) and work on the way back, half of force times distance (hartree); atoms in the order of the SMILES, hydrogens last

**C[Si](C)(C)[C@@H]1C=CCC[C@H]1CN**

atom x y z x0 y0 z0 Fx Fy Fz work
C1 2.335 4.085 1.680 2.671 4.052 1.597 0.1961 -0.0415 -0.0959 0.0376
Si2 0.953 3.032 -1.124 0.806 2.973 -1.207 -0.0195 -0.0124 -0.0593 0.0043
C3 3.157 2.444 -4.057 2.996 2.378 -3.918 -0.1550 0.1152 -0.0493 0.0052
C4 -1.135 5.656 -1.977 -1.492 5.507 -2.100 -0.0793 -0.0922 -0.0412 0.0236
C5 -1.031 0.197 -0.544 -1.022 -0.025 -0.563 -0.0116 -0.0303 -0.0085 0.0034
C6 -3.177 0.453 1.327 -3.111 0.392 1.304 -0.0074 0.0780 -0.0876 -0.0016
C7 -3.379 -0.767 3.407 -3.268 -0.731 3.563 0.1525 -0.0842 -0.0486 0.0032
C8 -1.204 -2.637 4.495 -1.336 -2.579 4.503 -0.1050 0.0093 -0.0099 0.0072
C9 1.059 -2.463 3.177 1.107 -2.414 2.983 0.0415 0.0474 -0.0926 0.0111
C10 0.409 -2.340 0.005 0.612 -2.326 0.136 0.0517 0.0608 0.0527 0.0091
C11 -1.100 -4.379 -1.147 -0.620 -4.775 -0.767 0.1177 -0.0797 0.0437 0.0523
N12 -0.291 -4.920 -3.683 -0.683 -4.861 -3.526 -0.2405 -0.0513 0.0394 0.0487
H13 4.173 2.426 2.096 4.225 2.770 2.026 -0.0529 0.0473 -0.0064 0.0070
H14 1.373 4.185 3.152 1.478 4.197 3.273 -0.0866 0.0137 0.1328 0.0036
H15 3.508 5.761 1.181 3.481 5.914 1.236 -0.0121 -0.0051 0.0127 0.0001
H16 4.050 4.272 -4.460 3.958 4.111 -4.484 -0.0016 -0.0060 -0.0042 0.0006
H17 4.338 1.268 -3.585 4.445 0.993 -3.432 0.1327 -0.1267 0.0441 0.0279
H18 2.058 1.692 -5.852 1.963 1.661 -5.553 0.0195 0.0192 0.0396 0.0047
H19 -0.440 7.236 -2.673 -0.497 7.213 -2.699 0.0385 0.0803 -0.0210 -0.0017
H20 -2.470 5.018 -3.731 -2.697 4.901 -3.661 0.0318 0.0066 0.0326 -0.0029
H21 -2.616 5.873 -0.644 -2.710 6.017 -0.518 -0.0074 0.0135 0.0215 0.0027
H22 -1.917 -0.064 -2.447 -1.886 -0.431 -2.407 0.0034 0.0011 0.0084 0.0000
H23 -4.570 2.115 0.637 -4.593 1.697 0.754 0.0245 -0.0433 0.0258 0.0103
H24 -4.422 -0.206 4.656 -4.872 -0.326 4.769 -0.1308 0.0527 0.1352 0.0339
H25 -2.259 -4.341 4.516 -2.114 -4.494 4.411 0.0000 -0.0355 -0.0191 0.0037
H26 -1.125 -2.559 6.428 -0.943 -2.233 6.498 0.0090 0.0258 0.0538 0.0069
H27 2.632 -3.647 3.313 2.329 -4.019 3.426 0.0097 -0.0434 0.0094 0.0071
H28 2.122 -0.687 3.660 2.121 -0.710 3.544 -0.0207 -0.0034 -0.0095 0.0006
H29 2.540 -2.040 -0.485 2.442 -2.193 -0.828 -0.0392 -0.0183 -0.0156 0.0060
H30 0.251 -6.739 0.164 0.386 -6.380 0.079 -0.0189 0.0375 -0.0078 0.0058
H31 -2.582 -5.142 0.123 -2.568 -4.844 -0.090 -0.0128 0.0117 -0.0391 0.0058
H32 1.208 -4.822 -4.489 1.087 -5.077 -4.217 0.1170 0.0077 -0.0392 -0.0134
H33 -1.662 -6.387 -4.315 -1.695 -6.365 -4.131 0.0557 0.0455 0.0030 -0.0001

Sum of the work: 0.3127 hartree. Energy above the relaxed shape: 0.3535 hartree